## Calculated conformers (isolated molecules, atoms numbered as in the SMILES, hydrogens last, machine-learned potential, ±0.004 eV)

### FC(F)(F)[C@H]1C[C@@H]2CC[C@H]3OCC[C@@]23N1

| conformer | shape | ΔE (eV) |
| --- | --- | --- |
| 1 | F1-C2-C5-C6 68° | 0.000 |
| 2 | F1-C2-C5-C6 -176° | 0.103 |
| 3 | F1-C2-C5-C6 -175° | 0.107 |
| 4 | F1-C2-C5-C6 176° | 0.119 |
| 5 | F1-C2-C5-C6 -64° | 0.147 |

### C=CC[C@H](O)/C=C/C(=O)C(C)C

| conformer | shape | ΔE (eV) |
| --- | --- | --- |
| 1 | C1-C2-C3-C4 106°; C2-C3-C4-O5 -61°; C3-C4-O5-H19 44°; C3-C4-C6-C7 119°; C6-C7-C8-O9 2° | 0.000 |
| 2 | C1-C2-C3-C4 105°; C2-C3-C4-O5 -62°; C3-C4-O5-H19 45°; C3-C4-C6-C7 118°; C6-C7-C8-O9 -2° | 0.038 |
| 3 | C1-C2-C3-C4 105°; C2-C3-C4-O5 -62°; C3-C4-O5-H19 46°; C3-C4-C6-C7 117°; C6-C7-C8-O9 179° | 0.042 |
| 4 | C1-C2-C3-C4 -120°; C2-C3-C4-O5 -62°; C3-C4-O5-H19 -177°; C3-C4-C6-C7 -118°; C6-C7-C8-O9 0° | 0.085 |
| 5 | C1-C2-C3-C4 -116°; C2-C3-C4-O5 -170°; C3-C4-O5-H19 -173°; C3-C4-C6-C7 -116°; C6-C7-C8-O9 5° | 0.086 |

### CC(=O)N/C=C/[C@H](N)O

| conformer | shape | ΔE (eV) |
| --- | --- | --- |
| 1 | C1-C2-N4-C5 177°; C2-N4-C5-C6 -176°; C5-C6-C7-N8 -10°; C6-C7-N8-H17 180°; C6-C7-O9-H19 53° | 0.000 |
| 2 | C1-C2-N4-C5 179°; C2-N4-C5-C6 176°; C5-C6-C7-N8 138°; C6-C7-N8-H17 -178°; C6-C7-O9-H19 58° | 0.001 |
| 3 | C1-C2-N4-C5 -180°; C2-N4-C5-C6 179°; C5-C6-C7-N8 -126°; C6-C7-N8-H17 -178°; C6-C7-O9-H19 -54° | 0.017 |
| 4 | C1-C2-N4-C5 177°; C2-N4-C5-C6 -178°; C5-C6-C7-N8 -14°; C6-C7-N8-H17 79°; C6-C7-O9-H19 170° | 0.036 |
| 5 | C1-C2-N4-C5 -179°; C2-N4-C5-C6 -179°; C5-C6-C7-N8 -14°; C6-C7-N8-H17 79°; C6-C7-O9-H19 170° | 0.036 |

### CC(C)(OCOC(=O)OCCc1ccc(Cl)cc1F)[C@H](Cl)C#N

| conformer | shape | ΔE (eV) |
| --- | --- | --- |
| 1 | C1-C2-O4-C5 -168°; C2-O4-C5-O6 -72°; O4-C5-O6-C7 -78°; C5-O6-C7-O8 -18°; O6-C7-O9-C10 -175° | 0.000 |
| 2 | C1-C2-O4-C5 97°; C2-O4-C5-O6 -65°; O4-C5-O6-C7 -80°; C5-O6-C7-O8 -9°; O6-C7-O9-C10 179° | 0.079 |
| 3 | C1-C2-O4-C5 155°; C2-O4-C5-O6 53°; O4-C5-O6-C7 76°; C5-O6-C7-O8 9°; O6-C7-O9-C10 175° | 0.107 |
| 4 | C1-C2-O4-C5 166°; C2-O4-C5-O6 78°; O4-C5-O6-C7 -109°; C5-O6-C7-O8 2°; O6-C7-O9-C10 179° | 0.108 |
| 5 | C1-C2-O4-C5 80°; C2-O4-C5-O6 -62°; O4-C5-O6-C7 -79°; C5-O6-C7-O8 -8°; O6-C7-O9-C10 178° | 0.113 |

### O=CCC(O)O

| conformer | shape | ΔE (eV) |
| --- | --- | --- |
| 1 | O1-C2-C3-C4 -23°; C2-C3-C4-O5 55°; C3-C4-O5-H11 -51°; C3-C4-O6-H12 173°; hydrogen bond O5-H···O1 1.98 Å | 0.000 |
| 2 | O1-C2-C3-C4 0°; C2-C3-C4-O5 64°; C3-C4-O5-H11 -62°; C3-C4-O6-H12 62°; hydrogen bond O5-H···O1 2.25 Å; hydrogen bond O6-H···O1 2.25 Å | 0.050 |
| 3 | O1-C2-C3-C4 -107°; C2-C3-C4-O5 178°; C3-C4-O5-H11 59°; C3-C4-O6-H12 177° | 0.092 |
| 4 | O1-C2-C3-C4 -130°; C2-C3-C4-O5 179°; C3-C4-O5-H11 -180°; C3-C4-O6-H12 55° | 0.100 |

### CC(=O)[C@]1(/C=N/c2ccncn2)CCC[C@H](F)O1

| conformer | shape | ΔE (eV) |
| --- | --- | --- |
| 1 | C1-C2-C4-C5 -105°; C2-C4-C5-N6 112°; C5-N6-C7-C8 146°; C2 on C4 equatorial; C5 on C4 axial; F17 on C16 equatorial | 0.000 |
| 2 | C1-C2-C4-C5 -119°; C2-C4-C5-N6 119°; C5-N6-C7-C8 146°; C2 on C4 equatorial; C5 on C4 axial; F17 on C16 equatorial | 0.000 |
| 3 | C1-C2-C4-C5 -142°; C2-C4-C5-N6 -108°; C5-N6-C7-C8 -142°; C2 on C4 equatorial; C5 on C4 axial; F17 on C16 equatorial | 0.004 |
| 4 | C1-C2-C4-C5 -148°; C2-C4-C5-N6 -107°; C5-N6-C7-C8 -143° | 0.015 |
| 5 | C1-C2-C4-C5 -100°; C2-C4-C5-N6 124°; C5-N6-C7-C8 145° | 0.072 |